Enthalpies of isomers, calculated (gas phase, 298.15 K)

C13H14FNO4S (±0.3 kcal/mol)

isomer                                                ΔH relative to the lowest isomer listed (kcal/mol)
C[C@@H]1CO[C@]2(F)C[C@]12S(=O)(=O)c1ccc(C=O)c(N)c1    0.0
C[C@@H]1CO[C@@]2(F)C[C@@]12S(=O)(=O)c1ccc(C=O)c(N)c1  2.9

C17H29FN2O2S (±1 kcal/mol)

isomer                                                              ΔH relative to the lowest isomer listed (kcal/mol)
C=C[C@@]12CCCS[C@H]1[C@@](OC)(C(=O)NC(C)(C)CF)CNCC2                 0.0
CS[C@@]1([C@@H](C)[C@@]23CCOC[C@@H]2CC[C@H](C)N3)CC[C@H]1/C(F)=N/O  45.4

C13H22BBrF3NO4 (±0.3 kcal/mol)

isomer                                                                ΔH relative to the lowest isomer listed (kcal/mol)
C[C@@H](CN)[C@@]1(O)C[C@@H](Br)[C@@H]2CCC[C@H](B(O)O)[C@]21OC(F)(F)F  4.4
C[C@@H](CN)[C@]1(O)C[C@@H](Br)[C@@H]2CCC[C@@H](B(O)O)[C@]21OC(F)(F)F  0.0
C[C@@H](CN)[C@@]1(O)C[C@H](Br)[C@@H]2CCC[C@@H](B(O)O)[C@]21OC(F)(F)F  8.0
C[C@@H](CN)[C@]1(O)C[C@@H](Br)[C@@H]2CCC[C@H](B(O)O)[C@@]21OC(F)(F)F  4.8

C8H7ClN4 (±0.6 kcal/mol)

isomer                         ΔH relative to the lowest isomer listed (kcal/mol)
NNc1nnc2ccccc2c1Cl             28.1
Clc1nc(/N=C/c2ccc[nH]2)c[nH]1  0.0

C9H9N7S (±0.7 kcal/mol)

isomer                       ΔH relative to the lowest isomer listed (kcal/mol)
c1ncc(CSc2nnc3c(n2)NCN3)cn1  0.0
CSc1cc2nnn(Cn3cncn3)c2cn1    6.7

C9H10N2O3 (±0.2 kcal/mol)

isomer                    ΔH relative to the lowest isomer listed (kcal/mol)
COC(=O)C/C(=N/O)c1ccncc1  2.1
COC(=O)C/C(=N\O)c1ccncc1  0.0